Computed deprotonation enthalpies (isolated molecules, 298.15 K, ±2 kJ/mol)

CC(=O)NCC=C=CB(O)O

| ion formed | atom | deprotonation enthalpy (kJ/mol) |
| --- | --- | --- |
| CC(=O)NCC=C=CB([O-])O | O | 1435 |
| CC(=O)[N-]CC=C=CB(O)O | N | 1454 |
| [CH2-]C(=O)NCC=C=CB(O)O | C | 1522 |

O=CC1CC2CCCCC2(C#Cc2cc3cnccc3s2)C1

| ion formed | atom | deprotonation enthalpy (kJ/mol) |
| --- | --- | --- |
| O=C[C-]1CC2CCCCC2(C#Cc2cc3cnccc3s2)C1 | C | 1489 |

NC(=O)C=S

| ion formed | atom | deprotonation enthalpy (kJ/mol) |
| --- | --- | --- |
| [NH-]C(=O)C=S | N | 1473 |

(4-cyanophenyl)acetylene (C#Cc1ccc(C#N)cc1)

| ion formed | atom | deprotonation enthalpy (kJ/mol) |
| --- | --- | --- |
| [C-]#Cc1ccc(C#N)cc1 | C | 1506 |

OCc1ccc2ccccc2n1

| ion formed | atom | deprotonation enthalpy (kJ/mol) |
| --- | --- | --- |
| [O-]Cc1ccc2ccccc2n1 | O | 1541 |

C=C(COC=C[Si](C)(C)C)CC(C)=O

| ion formed | atom | deprotonation enthalpy (kJ/mol) |
| --- | --- | --- |
| C=C([CH-]C(C)=O)COC=C[Si](C)(C)C | C | 1460 |
| C=C(COC=C[Si](C)(C)C)CC([CH2-])=O | C | 1503 |

CC(=O)Nc1cc2ccc(OC(C)=O)cc2o1

| ion formed | atom | deprotonation enthalpy (kJ/mol) |
| --- | --- | --- |
| CC(=O)[N-]c1cc2ccc(OC(C)=O)cc2o1 | N | 1400 |
| [CH2-]C(=O)Nc1cc2ccc(OC(C)=O)cc2o1 | C | 1506 |
| [CH2-]C(=O)Oc1ccc2cc(NC(C)=O)oc2c1 | C | 1508 |

CC(=O)c1cscc1S

| ion formed | atom | deprotonation enthalpy (kJ/mol) |
| --- | --- | --- |
| CC(=O)c1cscc1[S-] | S | 1398 |

OCc1ccc(Cl)cn1

| ion formed | atom | deprotonation enthalpy (kJ/mol) |
| --- | --- | --- |
| [O-]Cc1ccc(Cl)cn1 | O | 1527 |